**Vibrations (calculated, gas phase, harmonic)**

CN(C)[C@H](Cl)CCCF, C6H13ClFN:

Frequencies (harmonic, cm-1): 42, 81, 92, 140, 165, 192, 211, 233, 266, 311, 342, 409, 452, 474, 556, 594, 777, 868, 918, 938, 1041, 1076, 1078, 1104, 1111, 1122, 1156, 1184, 1207, 1227, 1256, 1282, 1329, 1333, 1369, 1405, 1428, 1438, 1446, 1478, 1482, 1492, 1496, 1507, 1512, 1523, 1528, 3000, 3003, 3041, 3051, 3056, 3088, 3092, 3103, 3107, 3114, 3118, 3133, 3145
Zero-point energy: 500.8 kJ/mol
Entropy at 298.15 K (vibrations below 60 cm^-1 counted as 60): 434.5 J/(mol K)
Rotational constants (GHz): 2.107, 0.665, 0.567

Cc1ccc(CC(=O)C(=O)CCC(=O)O)cc1, C13H14O4:

Frequencies (harmonic, cm-1): 26, 33, 50, 56, 65, 76, 93, 102, 148, 172, 229, 268, 284, 320, 350, 391, 397, 416, 462, 487, 524, 538, 547, 575, 600, 650, 680, 696, 731, 743, 788, 824, 832, 857, 859, 908, 954, 969, 988, 992, 1006, 1022, 1042, 1067, 1076, 1131, 1155, 1169, 1206, 1220, 1220, 1236, 1244, 1290, 1301, 1327, 1343, 1351, 1383, 1391, 1419, 1444, 1463, 1469, 1484, 1495, 1505, 1553, 1621, 1661, 1758, 1765, 1818, 3040, 3064, 3075, 3076, 3107, 3127, 3128, 3140, 3149, 3170, 3178, 3186, 3196, 3711
Zero-point energy: 649.9 kJ/mol
Entropy at 298.15 K (vibrations below 60 cm^-1 counted as 60): 550.3 J/(mol K)
Rotational constants (GHz): 0.673, 0.428, 0.322

C=C[C@H]([SiH3])N/C=C/C(F)(F)F, C6H10F3NSi:

Frequencies (harmonic, cm-1): 32, 45, 90, 98, 106, 150, 180, 200, 230, 270, 304, 387, 410, 435, 515, 538, 567, 584, 594, 648, 668, 721, 792, 843, 908, 932, 934, 943, 958, 963, 980, 1010, 1017, 1117, 1148, 1153, 1174, 1259, 1293, 1319, 1332, 1352, 1397, 1446, 1537, 1684, 1730, 2244, 2266, 2272, 3012, 3149, 3159, 3201, 3222, 3248, 3642
Zero-point energy: 397.2 kJ/mol
Entropy at 298.15 K (vibrations below 60 cm^-1 counted as 60): 470.9 J/(mol K)
Rotational constants (GHz): 1.882, 0.398, 0.369

C=C[C@H]([SiH3])N/C=C\C(F)(F)F, C6H10F3NSi:

Frequencies (harmonic, cm-1): 11, 35, 65, 92, 104, 155, 206, 228, 270, 300, 320, 352, 466, 514, 524, 560, 578, 605, 637, 650, 661, 723, 764, 845, 846, 935, 938, 949, 962, 963, 981, 1020, 1032, 1090, 1150, 1163, 1200, 1201, 1282, 1300, 1320, 1353, 1451, 1454, 1524, 1682, 1721, 2252, 2263, 2270, 3019, 3146, 3157, 3176, 3234, 3246, 3616
Zero-point energy: 398.1 kJ/mol
Entropy at 298.15 K (vibrations below 60 cm^-1 counted as 60): 467.5 J/(mol K)
Rotational constants (GHz): 1.701, 0.455, 0.414

CC(=O)[C@H]1CN1C(N)=O, C5H8N2O2:

Frequencies (harmonic, cm-1): 26, 44, 119, 148, 172, 269, 288, 374, 422, 466, 532, 594, 607, 616, 762, 787, 813, 921, 964, 991, 1042, 1062, 1106, 1123, 1138, 1177, 1215, 1262, 1378, 1394, 1453, 1474, 1482, 1500, 1625, 1779, 1788, 3041, 3110, 3131, 3168, 3177, 3238, 3605, 3735
Zero-point energy: 353.6 kJ/mol
Entropy at 298.15 K (vibrations below 60 cm^-1 counted as 60): 401.2 J/(mol K)
Rotational constants (GHz): 3.494, 1.003, 0.864

O=[N+]([O-])[C@H]1N[C@H]1c1ccncc1, C7H7N3O2:

Frequencies (harmonic, cm-1): 22, 59, 85, 162, 194, 307, 345, 379, 444, 481, 526, 603, 675, 689, 747, 757, 793, 838, 869, 883, 917, 946, 982, 1005, 1008, 1084, 1090, 1101, 1118, 1157, 1198, 1239, 1244, 1269, 1293, 1358, 1366, 1402, 1428, 1443, 1535, 1607, 1616, 1650, 3154, 3177, 3178, 3195, 3200, 3232, 3470
Zero-point energy: 374.0 kJ/mol
Entropy at 298.15 K (vibrations below 60 cm^-1 counted as 60): 410.7 J/(mol K)
Rotational constants (GHz): 1.795, 0.713, 0.639